Vibrations, calculated (isolated molecules, harmonic)

**O=[N+]([O-])CBF, CH3BFNO2**

Frequencies (harmonic, cm-1): 34, 82, 182, 360, 460, 611, 669, 753, 959, 974, 994, 1122, 1198, 1247, 1389, 1424, 1434, 1613, 2679, 3084, 3150
Zero-point energy: 34.9 kcal/mol
Entropy at 298.15 K (vibrations below 60 cm^-1 counted as 60): 335.7 J/(mol K)
Rotational constants (GHz): 9.339, 1.907, 1.746

**O=[N+]([O-])CBc1ccncc1, C6H7BN2O2**

Frequencies (harmonic, cm-1): 19, 64, 90, 107, 193, 219, 371, 404, 446, 465, 554, 632, 667, 677, 748, 756, 803, 820, 894, 895, 942, 991, 996, 1008, 1008, 1094, 1116, 1134, 1209, 1244, 1250, 1287, 1314, 1359, 1420, 1427, 1437, 1530, 1577, 1605, 1638, 2621, 3070, 3130, 3176, 3182, 3196, 3222
Zero-point energy: 82.9 kcal/mol
Entropy at 298.15 K (vibrations below 60 cm^-1 counted as 60): 411.8 J/(mol K)
Rotational constants (GHz): 2.507, 0.667, 0.574